Reaction thermochemistry, calculated (gas phase, 298.15 K, ±0.9 kcal/mol):

reaction	type	reaction enthalpy (kcal/mol)
CO (methanol) + O=C(O)c1cccc2ccc(C(F)(F)F)cc12 → COC(=O)c1cccc2ccc(C(F)(F)F)cc12 + O (water)	reverse of the hydrolysis of the C(=O)-O bond	-5.0
COC(=O)c1c([N+](=O)[O-])ccc2ccc(C(F)(F)F)cc12 + O (water) → COC(=O)c1cccc2ccc(C(F)(F)F)cc12 + O[N+](=O)[O-] (nitric acid)	reverse of the nitration of the aromatic ring with nitric acid	24.8
COC(=O)c1cccc2ccc(C(F)(F)F)c(Cl)c12 + Cl (hydrogen chloride) → COC(=O)c1cccc2ccc(C(F)(F)F)cc12 + ClCl (chlorine)	reverse of the chlorination of the aromatic ring	18.9
COC(=O)c1cccc2ccc(C)cc12 + FC(F)F (fluoroform) → COC(=O)c1cccc2ccc(C(F)(F)F)cc12 + C (methane)	reverse of the exchange of groups with methane	-4.9
COC=O (methyl formate) + Cc1cccc2ccc(C(F)(F)F)cc12 → COC(=O)c1cccc2ccc(C(F)(F)F)cc12 + C (methane)	reverse of the exchange of groups with methane	-6.6
O=C(OCCl)c1cccc2ccc(C(F)(F)F)cc12 + Cl (hydrogen chloride) → COC(=O)c1cccc2ccc(C(F)(F)F)cc12 + ClCl (chlorine)	reverse of the chlorination of a saturated carbon	28.1
COC(=O)c1ccc([N+](=O)[O-])c2ccc(C(F)(F)F)cc12 + O (water) → COC(=O)c1cccc2ccc(C(F)(F)F)cc12 + O[N+](=O)[O-] (nitric acid)	reverse of the nitration of the aromatic ring with nitric acid	24.4
COC(=O)c1ccc(Cl)c2ccc(C(F)(F)F)cc12 + Cl (hydrogen chloride) → COC(=O)c1cccc2ccc(C(F)(F)F)cc12 + ClCl (chlorine)	reverse of the chlorination of the aromatic ring	28.5
COC(=O)c1c(Cl)ccc2ccc(C(N)=O)cc12 + Cl (hydrogen chloride) → COC(=O)c1cccc2ccc(C(N)=O)cc12 + ClCl (chlorine)	reverse of the chlorination of the aromatic ring	25.5
COC(=O)c1c([N+](=O)[O-])ccc2ccc(C(N)=O)cc12 + O (water) → COC(=O)c1cccc2ccc(C(N)=O)cc12 + O[N+](=O)[O-] (nitric acid)	reverse of the nitration of the aromatic ring with nitric acid	25.1
CO (methanol) + NC(=O)c1ccc2cccc(C(=O)O)c2c1 → COC(=O)c1cccc2ccc(C(N)=O)cc12 + O (water)	reverse of the hydrolysis of the C(=O)-O bond	-5.0
COC(=O)c1cccc2ccc(C)cc12 + NC=O (formamide) → COC(=O)c1cccc2ccc(C(N)=O)cc12 + C (methane)	reverse of the exchange of groups with methane	-8.9
COC=O (methyl formate) + Cc1cccc2ccc(C(N)=O)cc12 → COC(=O)c1cccc2ccc(C(N)=O)cc12 + C (methane)	reverse of the exchange of groups with methane	-8.0
COC(=O)c1cccc2ccc(C(=O)O)cc12 + N (ammonia) → COC(=O)c1cccc2ccc(C(N)=O)cc12 + O (water)	reverse of the hydrolysis of the C(=O)-N bond	-1.2
COC(=O)c1cccc2ccc(C(N)=O)c(Cl)c12 + Cl (hydrogen chloride) → COC(=O)c1cccc2ccc(C(N)=O)cc12 + ClCl (chlorine)	reverse of the chlorination of the aromatic ring	18.9
COC(=O)c1cccc2cc([N+](=O)[O-])c(C(N)=O)cc12 + O (water) → COC(=O)c1cccc2ccc(C(N)=O)cc12 + O[N+](=O)[O-] (nitric acid)	reverse of the nitration of the aromatic ring with nitric acid	24.1
COC(=O)c1cccc2ccc(C)c([N+](=O)[O-])c12 + O (water) → COC(=O)c1cccc2ccc(C)cc12 + O[N+](=O)[O-] (nitric acid)	reverse of the nitration of the aromatic ring with nitric acid	23.5
CO (methanol) + Cc1ccc2cccc(C(=O)O)c2c1 → COC(=O)c1cccc2ccc(C)cc12 + O (water)	reverse of the hydrolysis of the C(=O)-O bond	-4.8
COC(=O)c1cc(Cl)cc2ccc(C)cc12 + Cl (hydrogen chloride) → COC(=O)c1cccc2ccc(C)cc12 + ClCl (chlorine)	reverse of the chlorination of the aromatic ring	29.1
COC(=O)c1cccc2c(Cl)cc(C)cc12 + Cl (hydrogen chloride) → COC(=O)c1cccc2ccc(C)cc12 + ClCl (chlorine)	reverse of the chlorination of the aromatic ring	29.1
COC=O (methyl formate) + Cc1ccc2cccc(C)c2c1 → COC(=O)c1cccc2ccc(C)cc12 + C (methane)	reverse of the exchange of groups with methane	-7.3
COC(=O)c1cccc2ccc(CCl)cc12 + Cl (hydrogen chloride) → COC(=O)c1cccc2ccc(C)cc12 + ClCl (chlorine)	reverse of the chlorination of a saturated carbon	27.3
Cc1ccc2cccc(C(=O)OCCl)c2c1 + Cl (hydrogen chloride) → COC(=O)c1cccc2ccc(C)cc12 + ClCl (chlorine)	reverse of the chlorination of a saturated carbon	28.5
COC(=O)c1cccc2c([N+](=O)[O-])cc(C)cc12 + O (water) → COC(=O)c1cccc2ccc(C)cc12 + O[N+](=O)[O-] (nitric acid)	reverse of the nitration of the aromatic ring with nitric acid	26.6
COC(=O)c1cccc2ccc(C3CC3Cl)cc12 + Cl (hydrogen chloride) → COC(=O)c1cccc2ccc(C3CC3)cc12 + ClCl (chlorine)	reverse of the chlorination of a saturated carbon	28.4
COC(=O)c1ccc([N+](=O)[O-])c2ccc(C3CC3)cc12 + O (water) → COC(=O)c1cccc2ccc(C3CC3)cc12 + O[N+](=O)[O-] (nitric acid)	reverse of the nitration of the aromatic ring with nitric acid	25.9
O=C(OCCl)c1cccc2ccc(C3CC3)cc12 + Cl (hydrogen chloride) → COC(=O)c1cccc2ccc(C3CC3)cc12 + ClCl (chlorine)	reverse of the chlorination of a saturated carbon	27.0
COC(=O)c1cccc2cc(Cl)c(C3CC3)cc12 + Cl (hydrogen chloride) → COC(=O)c1cccc2ccc(C3CC3)cc12 + ClCl (chlorine)	reverse of the chlorination of the aromatic ring	29.1
COC(=O)c1c([N+](=O)[O-])ccc2ccc(C3CC3)cc12 + O (water) → COC(=O)c1cccc2ccc(C3CC3)cc12 + O[N+](=O)[O-] (nitric acid)	reverse of the nitration of the aromatic ring with nitric acid	26.1
COC=O (methyl formate) + Cc1cccc2ccc(C3CC3)cc12 → COC(=O)c1cccc2ccc(C3CC3)cc12 + C (methane)	reverse of the exchange of groups with methane	-7.3
CCCc1ccc2cccc(C(=O)OC)c2c1 → COC(=O)c1cccc2ccc(C3CC3)cc12 + [H][H] (hydrogen)	reverse of the opening of the three-membered ring with hydrogen	35.6
COC(=O)c1cccc2c(Cl)cc(C3CC3)cc12 + Cl (hydrogen chloride) → COC(=O)c1cccc2ccc(C3CC3)cc12 + ClCl (chlorine)	reverse of the chlorination of the aromatic ring	29.1
COC(=O)c1c(Cl)ccc2ccc(C=O)cc12 + Cl (hydrogen chloride) → COC(=O)c1cccc2ccc(C=O)cc12 + ClCl (chlorine)	reverse of the chlorination of the aromatic ring	25.4
COC(=O)c1cccc2ccc(C(=O)O)cc12 + O (water) → COC(=O)c1cccc2ccc(C=O)cc12 + OO (hydrogen peroxide)	reverse of the oxidation of the C(=O)-H group with hydrogen peroxide	86.2
COC(=O)c1cccc2ccc(C(O)OC)cc12 → COC(=O)c1cccc2ccc(C=O)cc12 + CO (methanol)	reverse of the addition of methanol to the carbonyl group	7.2
CO (methanol) + O=Cc1ccc2cccc(C(=O)O)c2c1 → COC(=O)c1cccc2ccc(C=O)cc12 + O (water)	reverse of the hydrolysis of the C(=O)-O bond	-5.0
COC(=O)c1cccc2cc([N+](=O)[O-])c(C=O)cc12 + O (water) → COC(=O)c1cccc2ccc(C=O)cc12 + O[N+](=O)[O-] (nitric acid)	reverse of the nitration of the aromatic ring with nitric acid	23.1
C=O (formaldehyde) + COC(=O)c1cccc2ccc(C)cc12 → COC(=O)c1cccc2ccc(C=O)cc12 + C (methane)	reverse of the exchange of groups with methane	-12.8
COC(=O)c1cccc2ccc(CO)cc12 → COC(=O)c1cccc2ccc(C=O)cc12 + [H][H] (hydrogen)	reverse of the hydrogenation of the C=O bond	13.7
O=Cc1ccc2cccc(C(=O)OCCl)c2c1 + Cl (hydrogen chloride) → COC(=O)c1cccc2ccc(C=O)cc12 + ClCl (chlorine)	reverse of the chlorination of a saturated carbon	28.1
COC(=O)c1cccc2cc([N+](=O)[O-])c(CN)cc12 + O (water) → COC(=O)c1cccc2ccc(CN)cc12 + O[N+](=O)[O-] (nitric acid)	reverse of the nitration of the aromatic ring with nitric acid	27.9
CO (methanol) + NCc1ccc2cccc(C(=O)O)c2c1 → COC(=O)c1cccc2ccc(CN)cc12 + O (water)	reverse of the hydrolysis of the C(=O)-O bond	-4.8
COC(=O)c1cccc2ccc(C(N)Cl)cc12 + Cl (hydrogen chloride) → COC(=O)c1cccc2ccc(CN)cc12 + ClCl (chlorine)	reverse of the chlorination of a saturated carbon	34.3
CN (methylamine) + COC(=O)c1cccc2ccc(C)cc12 → COC(=O)c1cccc2ccc(CN)cc12 + C (methane)	reverse of the exchange of groups with methane	-4.2
NCc1ccc2cccc(C(=O)OCCl)c2c1 + Cl (hydrogen chloride) → COC(=O)c1cccc2ccc(CN)cc12 + ClCl (chlorine)	reverse of the chlorination of a saturated carbon	28.3
COC(=O)c1cccc2cc(Cl)c(CN)cc12 + Cl (hydrogen chloride) → COC(=O)c1cccc2ccc(CN)cc12 + ClCl (chlorine)	reverse of the chlorination of the aromatic ring	29.6
COC(=O)c1cccc2c(Cl)cc(CN)cc12 + Cl (hydrogen chloride) → COC(=O)c1cccc2ccc(CN)cc12 + ClCl (chlorine)	reverse of the chlorination of the aromatic ring	28.7
COC(=O)c1ccc([N+](=O)[O-])c2ccc(CN)cc12 + O (water) → COC(=O)c1cccc2ccc(CN)cc12 + O[N+](=O)[O-] (nitric acid)	reverse of the nitration of the aromatic ring with nitric acid	25.7